A relaxed molecule, calculated positions (Å). Atoms in no particular order

{"atoms": ["H", "C", "H", "F", "O", "C", "C", "H", "H", "C", "H", "C", "F", "H", "C", "C", "H", "C", "H", "C", "H", "C", "H", "C", "H", "C", "C", "H", "H", "H", "F", "C", "H"],
 "positions": [[-1.485, -2.368, -1.263], [2.421, 0.312, 0.638], [-0.325, 2.199, -0.59], [5.179, -0.478, -1.511], [-1.248, 2.437, 1.836], [-1.89, 0.731, -0.476], [-3.092, -1.996, 0.188], [-3.725, -2.734, -0.28], [-3.615, -1.159, 0.624], [4.632, -0.397, -0.292], [-1.56, 2.929, 2.596], [-1.411, 2.148, -0.524], [5.141, 0.688, 0.301], [-2.968, 0.603, -0.495], [2.467, -1.036, -1.362], [-1.141, -0.379, -0.441], [-1.816, 2.628, -1.419], [0.345, -0.355, -0.411], [-1.549, -1.923, 1.777], [3.135, -0.358, -0.348], [0.47, 0.837, 1.365], [-1.876, 2.959, 0.671], [-1.606, 4.008, 0.53], [-1.851, -2.469, 0.896], [-1.64, -3.527, 0.913], [1.079, -1.035, -1.386], [1.031, 0.312, 0.606], [0.562, -1.556, -2.181], [2.945, 0.834, 1.425], [3.026, -1.549, -2.129], [5.078, -1.459, 0.399], [-1.746, -1.742, -0.419], [-2.965, 2.893, 0.763]]}

SMILES: OCC/C=C(\c1ccc(C(F)(F)F)cc1)C1CC1